**Molecules in contact (computed, isolated molecules, best geometry found, against the relaxed molecules far apart, ±0.1 kcal/mol)**

pair	binding energy (kcal/mol)	closest contact
C=CC1CC1 with COC (dimethyl ether)	3.2	H···H 2.52 Å
CC1=C[C@@H]1C=O with CNC (dimethylamine)	3.6	O···H 2.20 Å
C=CC(=O)CF with N (ammonia)	4.4	O···H 2.27 Å
C[C@@H]([SiH3])Br with CN (methylamine)	4.5	H···N 2.34 Å
N[C@@H]1N[C@@H]1S with c1ccsc1 (thiophene)	5.1	H···C 2.58 Å
CC(C)=CCO with CSC (dimethyl sulfide)	6.4	H···S 2.43 Å
Cl (hydrogen chloride) with OCCO (ethylene glycol)	7.4	H···O 1.78 Å
[Br-] (bromide) with NC=O (formamide)	19.7	Br···H 2.27 Å